Isomers, calculated (gas phase, 298.15 K, ±1.2 kJ/mol)

C11H18O3:

isomer: enthalpy above the lowest of these (kJ/mol)
- COC(=O)[C@H]1CCC[C@@H]2CCOC[C@@H]21: 5.1
- COC(=O)[C@H]1CCC[C@@H]2CCOC[C@H]21: 27.5
- COC(=O)[C@H]1CCC[C@H]2CCOC[C@H]21: 14.1
- COC(=O)[C@H]1CCC[C@H]2CCOC[C@@H]21: 0.0

C17H20N2O2S:

- CC(C)(C)N(/C=C\c1ccccc1)S(=O)(=O)c1ccccn1: 1.6
- CC(C)(C)N(/C=C/c1ccccc1)S(=O)(=O)c1ccccn1: 0.0